Computed reaction thermochemistry (isolated molecules, 298.15 K, ±0.03 eV)

reaction: type, heat of reaction (eV), Gibbs energy of reaction (eV)
CC(=O)c1cnccc1C(C)C + O[N+](=O)[O-] -> CC(=O)c1c(C(C)C)ccnc1[N+](=O)[O-] + O: nitration of the aromatic ring with nitric acid, -1.131, -1.085
CC(=O)c1cnccc1C=O + O -> CC(O)(O)c1cnccc1C=O: hydration of the carbonyl group, -0.195, 0.359
CC(=O)c1cnccc1CN + ClCl -> NCc1ccncc1C(=O)CCl + Cl: chlorination of a saturated carbon, -1.041, -1.012
CC(=O)c1cnccc1Cc1ccccc1 + ClCl -> CC(=O)c1cncc(Cl)c1Cc1ccccc1 + Cl: chlorination of the aromatic ring, -1.211, -1.188